**Electron affinities of radicals (calculated, isolated molecules, 298.15 K, from a machine-learned potential, ±0.4 kcal/mol)**

radical	anion	electron affinity (kcal/mol)
CSC1=N[N]CC1	CSC1=N[N-]CC1	28.7